Vibrations (computed, isolated molecules, harmonic)

C=CC[C@H](N)C=O, C5H9NO

Frequencies (harmonic, cm-1): 76, 81, 134, 212, 245, 306, 363, 432, 450, 610, 712, 804, 860, 911, 939, 945, 1001, 1017, 1034, 1146, 1170, 1234, 1259, 1290, 1327, 1360, 1408, 1422, 1456, 1483, 1631, 1696, 1784, 2910, 2932, 3026, 3092, 3137, 3150, 3240, 3523, 3622
Zero-point energy: 355 kJ/mol
Entropy at 298.15 K (vibrations below 60 cm^-1 counted as 60): 368.6 J/(mol K)
Rotational constants (GHz): 7.052, 1.367, 1.231

c1cnc2n[nH]cc2n1, C5H4N4

Frequencies (harmonic, cm-1): 228, 254, 454, 471, 560, 594, 630, 647, 694, 766, 768, 829, 883, 938, 945, 984, 1029, 1069, 1195, 1239, 1320, 1349, 1372, 1415, 1420, 1507, 1559, 1584, 1620, 3166, 3182, 3281, 3662
Zero-point energy: 249 kJ/mol
Entropy at 298.15 K (vibrations below 60 cm^-1 counted as 60): 322.0 J/(mol K)
Rotational constants (GHz): 4.047, 1.793, 1.242

CC(=O)c1c(OC(C)(C)C)ccnc1S(C)(=O)=O, C12H17NO4S

Frequencies (harmonic, cm-1): 24, 39, 59, 78, 101, 118, 125, 130, 162, 168, 218, 224, 227, 251, 260, 260, 280, 293, 309, 335, 347, 371, 400, 418, 435, 453, 484, 505, 538, 557, 578, 613, 638, 676, 741, 770, 790, 809, 849, 887, 934, 937, 966, 967, 982, 986, 992, 996, 1047, 1051, 1062, 1071, 1128, 1178, 1206, 1239, 1254, 1279, 1286, 1300, 1308, 1352, 1386, 1389, 1405, 1411, 1424, 1432, 1458, 1469, 1472, 1478, 1480, 1489, 1493, 1495, 1507, 1512, 1527, 1592, 1616, 1756, 3041, 3043, 3048, 3050, 3053, 3116, 3122, 3131, 3132, 3132, 3134, 3140, 3163, 3163, 3172, 3186, 3232
Zero-point energy: 735 kJ/mol
Entropy at 298.15 K (vibrations below 60 cm^-1 counted as 60): 585.8 J/(mol K)
Rotational constants (GHz): 0.733, 0.274, 0.233